# Conformers (computed, gas phase, atoms numbered as in the SMILES, hydrogens last, machine-learned potential, ±0.004 eV)

## O=C(c1ncnc2cncnc12)[C@@H]1COC[C@H]2CCC[C@@H]21

conformer  shape                                                                                                 ΔE (eV)
1          O1-C2-C3-N4 107°; O1-C2-C13-C14 -169°; C2 on C13 axial; C18 on C17 equatorial; C20 on C21 equatorial  0.000
2          O1-C2-C3-N4 107°; O1-C2-C13-C14 -172°; C2 on C13 axial; C18 on C17 equatorial; C20 on C21 equatorial  0.001
3          O1-C2-C3-N4 107°; O1-C2-C13-C14 -164°; C2 on C13 axial; C18 on C17 equatorial; C20 on C21 equatorial  0.001
4          O1-C2-C3-N4 -124°; O1-C2-C13-C14 17°; C2 on C13 axial; C18 on C17 equatorial; C20 on C21 equatorial   0.063
5          O1-C2-C3-N4 62°; O1-C2-C13-C14 56°; C2 on C13 axial; C18 on C17 equatorial; C20 on C21 equatorial     0.088

## O=C(c1ncnc2cncnc12)[C@@H]1COC[C@H]2CCC[C@H]21

conformer  shape                                                                                            ΔE (eV)
1          O1-C2-C3-N4 107°; O1-C2-C13-C14 177°; C2 on C13 axial; C18 on C17 equatorial; C20 on C21 axial   0.000
2          O1-C2-C3-N4 108°; O1-C2-C13-C14 177°; C2 on C13 axial; C18 on C17 equatorial; C20 on C21 axial   0.003
3          O1-C2-C3-N4 125°; O1-C2-C13-C14 127°; C2 on C13 axial; C18 on C17 equatorial; C20 on C21 axial   0.006
4          O1-C2-C3-N4 -85°; O1-C2-C13-C14 -139°; C2 on C13 axial; C18 on C17 equatorial; C20 on C21 axial  0.024
5          O1-C2-C3-N4 -57°; O1-C2-C13-C14 138°; C2 on C13 axial; C18 on C17 equatorial; C20 on C21 axial   0.033